**Calculated electron affinities of radicals (isolated molecules, 298.15 K, machine-learned potential, ±0.7 kcal/mol)**

radical,anion,electron affinity (kcal/mol)
C[N]C1c2cncc(OC(F)(F)F)c2CC1C(F)F,C[N-]C1c2cncc(OC(F)(F)F)c2CC1C(F)F,42.5
C[N]C=CC(C)(F)P(CCl)c1ccccc1,C[N-]C=CC(C)(F)P(CCl)c1ccccc1,48.4
C[N]C=CCC(C)(CS(N)(=O)=O)c1ccc(N(C)C)cn1,C[N-]C=CCC(C)(CS(N)(=O)=O)c1ccc(N(C)C)cn1,35.5
CNC=CCC(C)([CH]S(N)(=O)=O)c1ccc(N(C)C)cn1,CNC=CCC(C)([CH-]S(N)(=O)=O)c1ccc(N(C)C)cn1,46.3
CNC=CCC(C)(CS([NH])(=O)=O)c1ccc(N(C)C)cn1,CNC=CCC(C)(CS([NH-])(=O)=O)c1ccc(N(C)C)cn1,77.3